Distorted molecules: computed positions (Å) and forces (eV/Å, ±0.009); atoms in the order of the SMILES, hydrogens last

COC(=O)COC(=O)C[SiH3]

Energy above the relaxed shape: 6.626 eV

C1: at (-1.417, 1.143, -3.111); force (1.843, -7.943, -0.161)
O2: at (-0.111, 0.990, -2.650); force (0.404, 1.630, 2.661)
C3: at (-0.185, 0.785, -1.210); force (25.227, 7.686, -16.904)
O4: at (-0.951, 0.436, -0.670); force (-26.491, -9.874, 16.532)
C5: at (1.177, 0.748, -0.629); force (6.847, 4.594, -3.085)
O6: at (1.340, 0.411, 0.735); force (-0.858, 2.190, -0.995)
C7: at (1.102, -0.829, 1.018); force (1.574, -4.952, -11.002)
O8: at (1.149, -1.770, 0.096); force (-0.351, 3.996, 2.742)
C9: at (0.859, -1.190, 2.249); force (1.944, -0.962, 8.958)
Si10: at (-0.880, -0.909, 2.736); force (0.452, -0.670, 1.023)
H11: at (-1.832, 0.059, -3.086); force (-0.240, 1.733, 0.507)
H12: at (-1.390, 1.230, -4.091); force (0.600, 1.112, -4.649)
H13: at (-2.047, 1.778, -2.749); force (-3.207, 4.006, 3.033)
H14: at (2.050, 0.313, -1.342); force (-2.518, 0.181, 1.719)
H15: at (1.635, 1.950, -0.767); force (-1.476, -3.064, 0.935)
H16: at (1.250, -2.246, 2.397); force (-0.865, 1.372, 0.097)
H17: at (1.487, -0.446, 2.898); force (-0.981, -1.375, -0.498)
H18: at (-1.319, 0.382, 2.564); force (-0.327, 2.366, -0.198)
H19: at (-1.167, -1.295, 4.082); force (0.015, -0.384, 0.845)
H20: at (-1.566, -1.631, 1.808); force (-1.592, -1.643, -1.564)

C[S@@](=O)C1=CCC[C@H]1c1ccc(Cl)cc1

Energy above the relaxed shape: 0.690 eV

C1: at (-2.271, 0.518, -1.466); force (1.195, 2.857, -1.131)
S2: at (-2.807, 0.815, 0.203); force (1.167, 0.057, -0.084)
O3: at (-3.916, -0.101, 0.404); force (-1.539, -0.780, 0.427)
C4: at (-1.429, 0.061, 1.045); force (0.478, 1.231, -0.096)
C5: at (-1.564, -1.006, 1.818); force (-0.192, -0.005, -0.416)
C6: at (-0.279, -1.312, 2.483); force (0.622, -1.135, 2.307)
C7: at (0.590, -0.054, 2.366); force (-3.217, 0.897, -0.211)
C8: at (-0.030, 0.680, 1.137); force (0.112, 0.221, -0.525)
C9: at (0.769, 0.447, -0.124); force (0.768, -0.948, -0.796)
C10: at (1.522, 1.487, -0.727); force (-1.627, -0.529, 1.769)
C11: at (2.229, 1.239, -1.860); force (2.237, 2.609, -2.140)
C12: at (2.308, 0.001, -2.474); force (-0.961, 0.113, 1.797)
Cl13: at (3.251, -0.235, -3.841); force (0.558, -0.204, -0.956)
C14: at (1.627, -1.040, -1.853); force (0.010, -1.701, -0.530)
C15: at (0.866, -0.869, -0.704); force (0.992, 3.705, -0.461)
H16: at (-3.058, 0.972, -2.128); force (0.710, -0.618, 0.614)
H17: at (-2.075, -0.502, -1.687); force (-0.100, -0.922, 0.033)
H18: at (-1.293, 1.118, -1.630); force (-1.511, -0.893, 0.191)
H19: at (-2.481, -1.571, 1.873); force (-0.015, -0.120, 0.144)
H20: at (0.210, -2.199, 2.071); force (-0.052, 0.034, -0.204)
H21: at (-0.424, -1.575, 3.571); force (0.047, 0.212, -0.996)
H22: at (0.401, 0.591, 3.225); force (0.144, -0.160, 0.088)
H23: at (1.599, -0.209, 2.255); force (2.295, -0.490, -0.225)
H24: at (-0.049, 1.770, 1.284); force (-0.199, -0.280, 0.118)
H25: at (1.490, 2.487, -0.266); force (0.102, -0.531, -0.405)
H26: at (2.807, 2.129, -2.324); force (-0.974, -1.686, 0.703)
H27: at (1.708, -2.056, -2.289); force (-0.094, 0.747, 0.258)
H28: at (0.316, -1.632, -0.285); force (-0.955, -1.682, 0.726)

C[C@@H](C[N+](=O)[O-])OS(=O)(=O)O

Energy above the relaxed shape: 1.397 eV

C1: at (0.104, -1.310, -1.501); force (2.889, -5.257, 0.959)
C2: at (0.533, -0.225, -0.712); force (-0.809, 2.469, 2.301)
C3: at (-0.457, 0.917, -0.744); force (0.176, 1.128, -1.050)
N4: at (-1.783, 0.538, -0.264); force (2.017, 1.168, 3.127)
O5: at (-2.010, 0.715, 0.948); force (0.152, -0.003, 0.411)
O6: at (-2.561, 0.094, -1.002); force (-2.652, -1.515, -2.677)
O7: at (0.582, -0.717, 0.607); force (0.516, -0.132, 2.726)
S8: at (1.282, 0.155, 1.836); force (1.762, 0.827, -3.904)
O9: at (2.174, -0.673, 2.512); force (1.101, -0.918, 0.268)
O10: at (1.726, 1.392, 1.235); force (-0.410, -1.089, 0.429)
O11: at (0.163, 0.363, 2.762); force (-6.213, 1.460, 0.245)
H12: at (0.137, -1.143, -2.481); force (-0.107, 1.196, -4.067)
H13: at (0.962, -2.124, -1.402); force (-1.923, 1.207, 0.025)
H14: at (-0.826, -1.773, -1.281); force (-0.704, -0.132, 0.642)
H15: at (1.484, 0.211, -0.894); force (0.850, 0.205, -0.909)
H16: at (-0.102, 1.720, -0.125); force (0.006, 0.339, 0.160)
H17: at (-0.629, 1.248, -1.771); force (0.225, 0.002, 0.159)
H18: at (-0.786, 0.668, 2.253); force (3.124, -0.955, 1.156)

CC#C/C=C/C=C\C=C\CC#N

Energy above the relaxed shape: 1.526 eV

C1: at (-3.973, 0.245, 3.658); force (0.053, 0.025, -0.011)
C2: at (-3.042, -0.451, 2.777); force (-0.024, 0.013, 0.014)
C3: at (-2.267, -1.018, 2.040); force (-0.012, 0.014, 0.016)
C4: at (-1.372, -1.716, 1.188); force (0.031, -0.018, -0.020)
C5: at (-0.468, -1.112, 0.389); force (-0.025, -0.033, 0.013)
C6: at (0.421, -1.865, -0.463); force (0.015, 0.013, -0.017)
C7: at (1.351, -1.352, -1.299); force (-0.028, 0.013, 0.018)
C8: at (1.629, 0.057, -1.492); force (0.030, -0.026, -0.018)
C9: at (2.566, 0.495, -2.343); force (-0.011, 0.064, -0.002)
C10: at (2.905, 1.937, -2.593); force (0.019, 0.046, -0.015)
C11: at (2.103, 2.865, -1.798); force (14.297, -15.874, -14.161)
N12: at (1.535, 3.492, -1.235); force (-14.311, 15.837, 14.169)
H13: at (-3.771, 0.003, 4.701); force (0.002, -0.004, 0.002)
H14: at (-4.999, -0.041, 3.436); force (-0.033, -0.013, -0.007)
H15: at (-3.885, 1.323, 3.535); force (-0.002, -0.014, 0.002)
H16: at (-1.433, -2.799, 1.193); force (0.003, 0.007, -0.005)
H17: at (-0.416, -0.031, 0.391); force (0.003, 0.017, 0.001)
H18: at (0.320, -2.943, -0.419); force (0.000, -0.003, 0.002)
H19: at (1.947, -2.042, -1.884); force (0.008, -0.004, -0.001)
H20: at (1.057, 0.782, -0.925); force (-0.012, 0.003, 0.009)
H21: at (3.147, -0.218, -2.917); force (0.005, -0.023, -0.002)
H22: at (2.765, 2.183, -3.648); force (0.016, -0.022, 0.037)
H23: at (3.958, 2.123, -2.371); force (-0.024, -0.017, -0.021)